# Computed conformers (gas phase, atoms numbered as in the SMILES, hydrogens last, machine-learned potential, ±0.4 kJ/mol)

## C=C[C@H]1[C@@H]2CCCCC[C@H]2CC[C@@H]1O[C@@H]1CC[C@H](C)C[C@H]1S

| conformer | shape | energy above the lowest (kJ/mol) |
| --- | --- | --- |
| 1 | C1-C2-C3-C4 123°; C12-C13-O14-C15 85°; C13-O14-C15-C16 -149°; C20-C21-S22-H56 -170°; C2 on C3 equatorial; C5 on C4 equatorial; C9 on C10 equatorial; O14 on C13 equatorial; O14 on C15 axial; C19 on C18 equatorial; S22 on C21 axial | 0.00 |
| 2 | C1-C2-C3-C4 -64°; C12-C13-O14-C15 114°; C13-O14-C15-C16 -76°; C20-C21-S22-H56 55°; C2 on C3 equatorial; C5 on C4 equatorial; C9 on C10 equatorial; O14 on C13 equatorial; O14 on C15 axial; C19 on C18 equatorial; S22 on C21 axial | 9.09 |
| 3 | C1-C2-C3-C4 130°; C12-C13-O14-C15 127°; C13-O14-C15-C16 -80°; C20-C21-S22-H56 57°; C2 on C3 equatorial; C5 on C4 equatorial; C9 on C10 equatorial; O14 on C13 equatorial; O14 on C15 axial; C19 on C18 equatorial; S22 on C21 axial | 11.18 |
| 4 | C1-C2-C3-C4 128°; C12-C13-O14-C15 84°; C13-O14-C15-C16 -152°; C20-C21-S22-H56 58° | 12.30 |
| 5 | C1-C2-C3-C4 -20°; C12-C13-O14-C15 -57°; C13-O14-C15-C16 -131°; C20-C21-S22-H56 -167°; C2 on C3 equatorial; C5 on C4 equatorial; C9 on C10 equatorial; O14 on C13 equatorial; O14 on C15 axial; C19 on C18 equatorial; S22 on C21 axial | 20.08 |

## C=C[C@H]1[C@H](S)[C@H]1NS(=O)(=O)[C@]1(CC(=O)[C@@]2(NN)S[C@@H]2C=C)CN1

| conformer | shape | energy above the lowest (kJ/mol) |
| --- | --- | --- |
| 1 | C1-C2-C3-C4 157°; C3-C4-S5-H29 -136°; C4-C6-N7-S8 -86°; C6-N7-S8-O9 -28°; N7-S8-C11-C12 72° | 0.00 |
| 2 | C1-C2-C3-C4 144°; C3-C4-S5-H29 -134°; C4-C6-N7-S8 -84°; C6-N7-S8-O9 -149°; N7-S8-C11-C12 65° | 24.50 |
| 3 | C1-C2-C3-C4 -12°; C3-C4-S5-H29 -141°; C4-C6-N7-S8 -55°; C6-N7-S8-O9 -35°; N7-S8-C11-C12 70°; hydrogen bond N17-H···O9 2.14 Å | 25.08 |
| 4 | C1-C2-C3-C4 149°; C3-C4-S5-H29 -157°; C4-C6-N7-S8 -68°; C6-N7-S8-O9 -174°; N7-S8-C11-C12 79°; hydrogen bond N16-H···N23 2.14 Å | 27.69 |
| 5 | C1-C2-C3-C4 18°; C3-C4-S5-H29 -157°; C4-C6-N7-S8 -78°; C6-N7-S8-O9 47°; N7-S8-C11-C12 -67° | 38.71 |